**Conformers, calculated (gas phase, atoms numbered as in the SMILES, hydrogens last, ±0.1 kcal/mol)**

O=Cc1cc(NO)c(OC(F)(F)F)nn1:

| conformer | shape | ΔE (kcal/mol) |
| --- | --- | --- |
| 1 | O1-C2-C3-C4 0°; C4-C5-N6-O7 23°; C5-N6-O7-H19 -121°; C5-C8-O9-C10 178°; C8-O9-C10-F11 62° | 0.00 |
| 2 | O1-C2-C3-C4 -1°; C4-C5-N6-O7 18°; C5-N6-O7-H19 64°; C5-C8-O9-C10 -177°; C8-O9-C10-F11 178° | 2.87 |

C[C@@H]1N[C@@H]2CCC[C@@H](C(=O)Nc3cnc(OCF)nc3)C[C@H]12:

| conformer | shape | ΔE (kcal/mol) |
| --- | --- | --- |
| 1 | C7-C8-C9-O10 85°; C8-C9-N11-C12 173°; C9-N11-C12-C13 17°; N14-C15-O16-C17 5°; C15-O16-C17-F18 79° | 0.00 |
| 2 | C7-C8-C9-O10 55°; C8-C9-N11-C12 -175°; C9-N11-C12-C13 162°; N14-C15-O16-C17 176°; C15-O16-C17-F18 -78° | 0.13 |
| 3 | C7-C8-C9-O10 78°; C8-C9-N11-C12 178°; C9-N11-C12-C13 172°; N14-C15-O16-C17 3°; C15-O16-C17-F18 78° | 0.29 |
| 4 | C7-C8-C9-O10 -143°; C8-C9-N11-C12 174°; C9-N11-C12-C13 -165°; N14-C15-O16-C17 -3°; C15-O16-C17-F18 -78° | 1.13 |
| 5 | C7-C8-C9-O10 88°; C8-C9-N11-C12 173°; C9-N11-C12-C13 12°; N14-C15-O16-C17 178°; C15-O16-C17-F18 -79° | 1.34 |

C[C@@H]1N[C@@H]2CCC[C@H](C(=O)Nc3cnc(OCF)nc3)C[C@@H]12:

| conformer | shape | ΔE (kcal/mol) |
| --- | --- | --- |
| 1 | C7-C8-C9-O10 -77°; C8-C9-N11-C12 -175°; C9-N11-C12-C13 6°; N14-C15-O16-C17 5°; C15-O16-C17-F18 78° | 0.00 |
| 2 | C7-C8-C9-O10 -122°; C8-C9-N11-C12 -179°; C9-N11-C12-C13 -9°; N14-C15-O16-C17 -176°; C15-O16-C17-F18 78° | 1.25 |
| 3 | C7-C8-C9-O10 49°; C8-C9-N11-C12 179°; C9-N11-C12-C13 12°; N14-C15-O16-C17 5°; C15-O16-C17-F18 78° | 1.50 |
| 4 | C7-C8-C9-O10 -122°; C8-C9-N11-C12 -177°; C9-N11-C12-C13 -11°; N14-C15-O16-C17 180°; C15-O16-C17-F18 -179° | 3.07 |
| 5 | C7-C8-C9-O10 141°; C8-C9-N11-C12 -174°; C9-N11-C12-C13 160°; N14-C15-O16-C17 3°; C15-O16-C17-F18 78° | 3.79 |

C[C@@H]1N[C@H]2CCC[C@@H](C(=O)Nc3cnc(OCF)nc3)C[C@@H]12:

| conformer | shape | ΔE (kcal/mol) |
| --- | --- | --- |
| 1 | C7-C8-C9-O10 86°; C8-C9-N11-C12 173°; C9-N11-C12-C13 13°; N14-C15-O16-C17 6°; C15-O16-C17-F18 78° | 0.00 |
| 2 | C7-C8-C9-O10 -142°; C8-C9-N11-C12 177°; C9-N11-C12-C13 177°; N14-C15-O16-C17 176°; C15-O16-C17-F18 -78° | 0.70 |
| 3 | C7-C8-C9-O10 -112°; C8-C9-N11-C12 -176°; C9-N11-C12-C13 166°; N14-C15-O16-C17 -4°; C15-O16-C17-F18 -78° | 1.03 |
| 4 | C7-C8-C9-O10 81°; C8-C9-N11-C12 176°; C9-N11-C12-C13 2°; N14-C15-O16-C17 4°; C15-O16-C17-F18 79° | 1.38 |
| 5 | C7-C8-C9-O10 87°; C8-C9-N11-C12 171°; C9-N11-C12-C13 24°; N14-C15-O16-C17 177°; C15-O16-C17-F18 -78° | 1.78 |

CC(C)(Cc1ccccc1)C1CC1:

| conformer | shape | ΔE (kcal/mol) |
| --- | --- | --- |
| 1 | C1-C2-C4-C5 -61°; C2-C4-C5-C6 92°; C1-C2-C11-C12 -91° | 0.00 |
| 2 | C1-C2-C4-C5 -180°; C2-C4-C5-C6 89°; C1-C2-C11-C12 -78° | 0.20 |
| 3 | C1-C2-C4-C5 -61°; C2-C4-C5-C6 89°; C1-C2-C11-C12 157° | 0.34 |
| 4 | C1-C2-C4-C5 -61°; C2-C4-C5-C6 90°; C1-C2-C11-C12 -83° | 1.02 |

NS(=O)(=O)[C@@H]1CCC[C@@H]1Sc1cc2nncnc2cn1:

| conformer | shape | ΔE (kcal/mol) |
| --- | --- | --- |
| 1 | H21-N1-S2-O3 -114°; N1-S2-C5-C6 -170°; C8-C9-S10-C11 168°; C9-S10-C11-C12 174° | 0.00 |
| 2 | H21-N1-S2-O3 15°; N1-S2-C5-C6 -170°; C8-C9-S10-C11 166°; C9-S10-C11-C12 177° | 0.00 |
| 3 | H21-N1-S2-O3 -5°; N1-S2-C5-C6 -55°; C8-C9-S10-C11 175°; C9-S10-C11-C12 168° | 1.63 |
| 4 | H21-N1-S2-O3 32°; N1-S2-C5-C6 -174°; C8-C9-S10-C11 160°; C9-S10-C11-C12 175°; hydrogen bond N1-H···N20 2.15 Å | 1.82 |
| 5 | H21-N1-S2-O3 114°; N1-S2-C5-C6 48°; C8-C9-S10-C11 157°; C9-S10-C11-C12 -62°; hydrogen bond N1-H···N20 2.07 Å | 1.88 |